## Bond strengths of COCC(C)C[N+](=O)[O-], calculated (isolated molecules, 298.15 K, from a machine-learned potential, ±0.5 kcal/mol)

bond: radicals formed; bond dissociation enthalpy (kcal/mol)
C-H: [CH2]C(COC)C[N+](=O)[O-] + [H]; 102.3
C-H: COC[C](C)C[N+](=O)[O-] + [H]; 97.6
C-H: COCC(C)[CH][N+](=O)[O-] + [H]; 97.5
C-H: [CH2]OCC(C)C[N+](=O)[O-] + [H]; 96.8
C-H: CO[CH]C(C)C[N+](=O)[O-] + [H]; 95.2
C-C: C[CH]COC + [CH2][N+](=O)[O-]; 91.1
C-C: COC[CH]C[N+](=O)[O-] + [CH3]; 89.8
C-O: C[O] + [CH2]C(C)C[N+](=O)[O-]; 86.8
C-C: [CH2]OC + C[CH]C[N+](=O)[O-]; 86.1
C-O: [CH3] + CC(C[O])C[N+](=O)[O-]; 84.6
C-N: [CH2]C(C)COC + O=[N+][O-]; 62.9